## Geometry and vibrations, computed (isolated molecules, Å, at the energy minimum)

### C=C[C@H](Br)OC(=O)CC(=O)O, C6H7BrO4

18
C6H7BrO4
C 1.850 -0.035 -1.885
C 2.493 0.026 -0.721
C 1.813 -0.012 0.599
Br 2.669 -1.367 1.740
O 0.459 -0.342 0.446
C -0.405 0.230 1.319
O -0.091 0.985 2.193
C -1.804 -0.242 1.035
C -2.304 0.238 -0.304
O -1.728 0.987 -1.044
O -3.517 -0.279 -0.567
H 0.775 -0.128 -1.931
H 2.399 0.022 -2.813
H 3.568 0.133 -0.675
H 1.917 0.906 1.169
H -1.837 -1.331 1.047
H -2.467 0.129 1.813
H -3.790 0.080 -1.421

Frequencies (harmonic, cm-1): 18, 32, 48, 63, 94, 137, 185, 218, 301, 326, 392, 412, 514, 527, 576, 619, 649, 658, 749, 776, 904, 929, 961, 966, 996, 1014, 1044, 1150, 1165, 1189, 1234, 1278, 1320, 1324, 1384, 1414, 1453, 1455, 1689, 1823, 1831, 3086, 3139, 3146, 3164, 3194, 3262, 3769
Zero-point energy: 338 kJ/mol
Entropy at 298.15 K (vibrations below 60 cm^-1 counted as 60): 465.5 J/(mol K)
Rotational constants (GHz): 1.440, 0.407, 0.352

### O=C(O)CNC(=O)c1cccc(C2CC2)c1, C12H13NO3

29
C12H13NO3
O -2.358 4.504 -0.345
C -2.799 4.176 0.726
O -3.593 4.959 1.471
C -2.535 2.859 1.399
N -1.736 2.045 0.529
C -1.266 0.849 0.962
O -1.540 0.424 2.074
C -0.403 0.090 0.006
C -0.387 0.339 -1.365
C 0.436 -0.421 -2.189
C 1.242 -1.416 -1.652
C 1.235 -1.679 -0.279
C 2.085 -2.733 0.326
C 3.466 -3.004 -0.217
C 2.377 -4.009 -0.424
C 0.399 -0.919 0.535
H -3.711 5.782 0.980
H -2.037 3.042 2.354
H -3.486 2.382 1.636
H -1.395 2.477 -0.313
H -1.027 1.091 -1.804
H 0.445 -0.239 -3.254
H 1.875 -1.994 -2.313
H 1.971 -2.831 1.396
H 4.246 -3.233 0.492
H 3.778 -2.414 -1.066
H 2.411 -4.925 0.146
H 1.952 -4.101 -1.413
H 0.354 -1.101 1.600

Frequencies (harmonic, cm-1): 17, 49, 50, 65, 67, 122, 150, 158, 197, 226, 246, 292, 343, 398, 414, 451, 486, 520, 535, 553, 588, 633, 654, 679, 704, 756, 765, 800, 821, 832, 866, 903, 928, 931, 954, 975, 994, 1015, 1024, 1052, 1065, 1075, 1114, 1125, 1135, 1175, 1191, 1194, 1207, 1218, 1242, 1247, 1282, 1321, 1335, 1350, 1398, 1440, 1476, 1477, 1496, 1520, 1524, 1556, 1632, 1657, 1726, 1818, 3053, 3088, 3145, 3148, 3174, 3175, 3184, 3194, 3203, 3231, 3244, 3636, 3774
Zero-point energy: 613 kJ/mol
Entropy at 298.15 K (vibrations below 60 cm^-1 counted as 60): 517.5 J/(mol K)
Rotational constants (GHz): 1.701, 0.195, 0.180

### CC[C@H]1CC[C@H]1SC, C7H14S

22
C7H14S
C -0.633 -0.923 2.411
C -0.623 -0.032 1.176
C 0.328 -0.551 0.115
C -0.221 -1.779 -0.656
C -0.694 -0.832 -1.781
C 0.294 0.217 -1.241
S -0.246 1.924 -1.339
C 1.226 2.722 -0.674
H -0.923 -1.943 2.160
H -1.332 -0.553 3.160
H 0.357 -0.963 2.867
H -1.630 0.046 0.760
H -0.336 0.985 1.453
H 1.325 -0.670 0.542
H -0.985 -2.369 -0.151
H 0.574 -2.442 -0.993
H -1.725 -0.516 -1.632
H -0.564 -1.148 -2.813
H 1.257 0.129 -1.745
H 2.090 2.520 -1.303
H 1.038 3.793 -0.661
H 1.424 2.386 0.343

Frequencies (harmonic, cm-1): 69, 111, 127, 143, 174, 192, 226, 284, 342, 386, 484, 609, 731, 744, 770, 826, 894, 924, 938, 965, 975, 983, 999, 1026, 1068, 1097, 1132, 1167, 1218, 1248, 1255, 1263, 1274, 1294, 1313, 1341, 1357, 1401, 1416, 1476, 1484, 1486, 1491, 1505, 1509, 1513, 3033, 3035, 3038, 3045, 3056, 3065, 3071, 3073, 3107, 3115, 3118, 3121, 3135, 3143
Zero-point energy: 517 kJ/mol
Entropy at 298.15 K (vibrations below 60 cm^-1 counted as 60): 404.7 J/(mol K)
Rotational constants (GHz): 2.360, 1.202, 0.921